Calculated electron affinities of radicals (isolated molecules, 298.15 K, machine-learned potential, ±0.03 eV)

| radical | anion | electron affinity (eV) |
| --- | --- | --- |
| CN(CC(F)(F)F)C(=O)[CH]Cc1ccccc1 | CN(CC(F)(F)F)C(=O)[CH-]Cc1ccccc1 | 2.037 |
| [CH2]C(=O)CC(=O)N(C)CC | [CH2-]C(=O)CC(=O)N(C)CC | 2.125 |
| NC(=O)[CH]OC(=S)Cc1ccncc1 | NC(=O)[CH-]OC(=S)Cc1ccncc1 | 2.224 |
| CCN(C)C(=O)[CH]C(C)=O | CCN(C)C(=O)[CH-]C(C)=O | 2.544 |
| [NH]C(=O)COC(=S)Cc1ccncc1 | [NH-]C(=O)COC(=S)Cc1ccncc1 | 3.546 |